Bond strengths, calculated (isolated molecules, 298.15 K, machine-learned potential, ±2 kJ/mol)

**CCc1cccc(Cl)c1OC**

| bond | radicals formed | bond dissociation enthalpy (kJ/mol) |
| --- | --- | --- |
| C-C | methyl radical, [CH3] + [CH2]c1cccc(Cl)c1OC | 325.1 |
| C-C | ethyl radical, [CH2]C + COc1[c]cccc1Cl | 421.3 |
| C-Cl | CCc1ccc[c]c1OC + chlorine atom, [Cl] | 389.9 |
| C-O | CCc1[c]c(Cl)ccc1 + methoxy radical, C[O] | 418.5 |
| C-O | CCc1cccc(Cl)c1[O] + methyl radical, [CH3] | 252.8 |
| C-H | [CH2]Cc1cccc(Cl)c1OC + hydrogen atom, [H] | 427.8 |
| C-H | C[CH]c1cccc(Cl)c1OC + hydrogen atom, [H] | 366.5 |
| C-H | CCc1[c]ccc(Cl)c1OC + hydrogen atom, [H] | 472.4 |
| C-H | CCc1c[c]cc(Cl)c1OC + hydrogen atom, [H] | 473.5 |
| C-H | CCc1cc[c]c(Cl)c1OC + hydrogen atom, [H] | 478.2 |
| C-H | [CH2]Oc1c(Cl)cccc1CC + hydrogen atom, [H] | 408.7 |

**CN=NCCCO**

| bond | radicals formed | bond dissociation enthalpy (kJ/mol) |
| --- | --- | --- |
| C-N | methyl radical, [CH3] + [N]=NCCCO | 227.2 |
| C-N | CN=[N] + [CH2]CCO | 233.6 |
| C-C | [CH2]N=NC + [CH2]CO | 332.8 |
| C-C | [CH2]CN=NC + [CH2]O | 370.2 |
| C-O | [CH2]CCN=NC + hydroxyl radical, [OH] | 400.7 |
| C-H | [CH2]N=NCCCO + hydrogen atom, [H] | 370.3 |
| C-H | CN=N[CH]CCO + hydrogen atom, [H] | 352.8 |
| C-H | CN=NC[CH]CO + hydrogen atom, [H] | 421.0 |
| C-H | CN=NCC[CH]O + hydrogen atom, [H] | 391.5 |
| O-H | CN=NCCC[O] + hydrogen atom, [H] | 448.9 |

**NCc1ccc2ccc(C(F)(F)F)cc2n1**

| bond | radicals formed | bond dissociation enthalpy (kJ/mol) |
| --- | --- | --- |
| C-N | amino radical, [NH2] + [CH2]c1ccc2ccc(C(F)(F)F)cc2n1 | 312.9 |
| C-C | [CH2]N + FC(F)(F)c1ccc2cc[c]nc2c1 | 385.2 |
| C-C | NCc1ccc2cc[c]cc2n1 + F[C](F)F | 461.7 |
| C-F | NCc1ccc2ccc([C](F)F)cc2n1 + fluorine atom, [F] | 494.4 |
| N-H | [NH]Cc1ccc2ccc(C(F)(F)F)cc2n1 + hydrogen atom, [H] | 417.7 |
| C-H | N[CH]c1ccc2ccc(C(F)(F)F)cc2n1 + hydrogen atom, [H] | 311.5 |
| C-H | NCc1[c]cc2ccc(C(F)(F)F)cc2n1 + hydrogen atom, [H] | 472.5 |
| C-H | NCc1c[c]c2ccc(C(F)(F)F)cc2n1 + hydrogen atom, [H] | 470.8 |
| C-H | NCc1ccc2[c]cc(C(F)(F)F)cc2n1 + hydrogen atom, [H] | 474.3 |
| C-H | NCc1ccc2c[c]c(C(F)(F)F)cc2n1 + hydrogen atom, [H] | 479.2 |
| C-H | NCc1ccc2ccc(C(F)(F)F)[c]c2n1 + hydrogen atom, [H] | 486.9 |

**C=Cc1ccc2c([N+](=O)[O-])c[nH]c2c1**

| bond | radicals formed | bond dissociation enthalpy (kJ/mol) |
| --- | --- | --- |
| C-C | vinyl radical, [CH]=C + O=[N+]([O-])c1c[nH]c2c[c]ccc12 | 486.3 |
| C-H | [CH]=Cc1ccc2c([N+](=O)[O-])c[nH]c2c1 + hydrogen atom, [H] | 463.5 |
| C-H | C=[C]c1ccc2c([N+](=O)[O-])c[nH]c2c1 + hydrogen atom, [H] | 430.0 |
| C-H | C=Cc1[c]cc2c([N+](=O)[O-])c[nH]c2c1 + hydrogen atom, [H] | 474.7 |
| C-H | C=Cc1c[c]c2c([N+](=O)[O-])c[nH]c2c1 + hydrogen atom, [H] | 481.9 |
| C-H | C=Cc1ccc2c([N+](=O)[O-])[c][nH]c2c1 + hydrogen atom, [H] | 510.1 |
| N-H | C=Cc1ccc2c(c1)[N]C=C2[N+](=O)[O-] + hydrogen atom, [H] | 388.1 |
| C-H | C=Cc1[c]c2[nH]cc([N+](=O)[O-])c2cc1 + hydrogen atom, [H] | 475.6 |
| C-N | C=Cc1ccc2[c]c[nH]c2c1 + O=[N+][O-] | 338.1 |

**N#Cc1ccncc1Cl**

| bond | radicals formed | bond dissociation enthalpy (kJ/mol) |
| --- | --- | --- |
| C-C | [C]#N + Clc1[c]ccnc1 | 547.3 |
| C-Cl | N#Cc1[c]cncc1 + chlorine atom, [Cl] | 403.3 |
| C-H | N#Cc1[c]cncc1Cl + hydrogen atom, [H] | 480.8 |
| C-H | N#Cc1c[c]ncc1Cl + hydrogen atom, [H] | 456.1 |
| C-H | N#Cc1ccn[c]c1Cl + hydrogen atom, [H] | 456.4 |

**CC(C)(C)CCCCCC(F)(F)F**

| bond | radicals formed | bond dissociation enthalpy (kJ/mol) |
| --- | --- | --- |
| C-C | methyl radical, [CH3] + C[C](C)CCCCCC(F)(F)F | 363.6 |
| C-C | tert-butyl radical, C[C](C)C + [CH2]CCCCC(F)(F)F | 359.4 |
| C-C | [CH2]C(C)(C)C + [CH2]CCCC(F)(F)F | 371.7 |
| C-C | [CH2]CC(C)(C)C + [CH2]CCC(F)(F)F | 371.2 |
| C-C | [CH2]CCC(C)(C)C + [CH2]CC(F)(F)F | 377.7 |
| C-C | [CH2]CCCC(C)(C)C + [CH2]C(F)(F)F | 390.0 |
| C-C | [CH2]CCCCC(C)(C)C + F[C](F)F | 426.5 |
| C-F | CC(C)(C)CCCCC[C](F)F + fluorine atom, [F] | 535.2 |
| C-H | [CH2]C(C)(C)CCCCCC(F)(F)F + hydrogen atom, [H] | 429.2 |
| C-H | CC(C)(C)[CH]CCCCC(F)(F)F + hydrogen atom, [H] | 416.1 |
| C-H | CC(C)(C)C[CH]CCCC(F)(F)F + hydrogen atom, [H] | 413.7 |
| C-H | CC(C)(C)CC[CH]CCC(F)(F)F + hydrogen atom, [H] | 415.1 |
| C-H | CC(C)(C)CCC[CH]CC(F)(F)F + hydrogen atom, [H] | 418.3 |
| C-H | CC(C)(C)CCCC[CH]C(F)(F)F + hydrogen atom, [H] | 426.8 |

**FC(F)(F)c1ccc(CBr)cc1**

| bond | radicals formed | bond dissociation enthalpy (kJ/mol) |
| --- | --- | --- |
| C-F | fluorine atom, [F] + F[C](F)c1ccc(CBr)cc1 | 495.6 |
| C-C | F[C](F)F + BrCc1cc[c]cc1 | 462.1 |
| C-C | FC(F)(F)c1cc[c]cc1 + [CH2]Br | 428.9 |
| C-Br | [CH2]c1ccc(C(F)(F)F)cc1 + bromine atom, [Br] | 242.4 |
| C-H | FC(F)(F)c1[c]cc(CBr)cc1 + hydrogen atom, [H] | 478.6 |
| C-H | FC(F)(F)c1c[c]c(CBr)cc1 + hydrogen atom, [H] | 476.2 |
| C-H | FC(F)(F)c1ccc([CH]Br)cc1 + hydrogen atom, [H] | 368.1 |

**O=COB(O)n1nncc1SCCSc1ccccn1**

| bond | radicals formed | bond dissociation enthalpy (kJ/mol) |
| --- | --- | --- |
| C-O | formyl radical, [CH]=O + [O]B(O)n1nncc1SCCSc1ccccn1 | 400.5 |
| B-O | [O]C=O + O[B]n1nncc1SCCSc1ccccn1 | 569.2 |
| B-O | O=CO[B]n1nncc1SCCSc1ccccn1 + hydroxyl radical, [OH] | 637.4 |
| B-N | O=CO[B]O + C1=C(SCCSc2ccccn2)[N]N=N1 | 488.6 |
| C-S | O=COB(O)n1[c]cnn1 + [S]CCSc1ccccn1 | 400.3 |
| C-S | O=COB(O)n1nncc1[S] + [CH2]CSc1ccccn1 | 288.8 |
| C-C | [CH2]Sc1cnnn1B(O)OC=O + [CH2]Sc1ccccn1 | 338.6 |
| C-S | [CH2]CSc1cnnn1B(O)OC=O + [S]c1ccccn1 | 316.9 |
| C-S | O=COB(O)n1nncc1SCC[S] + [c]1ccccn1 | 366.3 |
| C-H | O=[C]OB(O)n1nncc1SCCSc1ccccn1 + hydrogen atom, [H] | 406.4 |
| O-H | [O]B(OC=O)n1nncc1SCCSc1ccccn1 + hydrogen atom, [H] | 464.9 |
| C-H | O=COB(O)n1nn[c]c1SCCSc1ccccn1 + hydrogen atom, [H] | 505.5 |
| C-H | O=COB(O)n1nncc1S[CH]CSc1ccccn1 + hydrogen atom, [H] | 396.9 |
| C-H | O=COB(O)n1nncc1SC[CH]Sc1ccccn1 + hydrogen atom, [H] | 390.6 |
| C-H | O=COB(O)n1nncc1SCCSc1[c]cccn1 + hydrogen atom, [H] | 476.3 |
| C-H | O=COB(O)n1nncc1SCCSc1c[c]ccn1 + hydrogen atom, [H] | 470.0 |
| C-H | O=COB(O)n1nncc1SCCSc1cc[c]cn1 + hydrogen atom, [H] | 478.9 |
| C-H | O=COB(O)n1nncc1SCCSc1ccc[c]n1 + hydrogen atom, [H] | 451.1 |